## Computed bonds broken and formed (isolated molecules, 298.15 K, bond dissociation enthalpies in kJ/mol, ±2 kJ/mol)

CCC(C)(OC)OC + hydrogen chloride, Cl → COC(C)(OC)C(C)Cl + hydrogen, [H][H]; broken C-H in CCC(C)(OC)OC 415.0, Cl-H in hydrogen chloride, Cl 431.1; formed C-Cl in COC(C)(OC)C(C)Cl 351.4, H-H in hydrogen, [H][H] 435.4; ΔH 846.1 - 786.8 = 59.3 kJ/mol

CSCNC(=O)OCF + methane, C → CCF + CSCNC(=O)O; broken C-O in CSCNC(=O)OCF 397.6, C-H in methane, C 438.0; formed C-C in CCF 388.2, O-H in CSCNC(=O)O 462.3; ΔH 835.6 - 850.5 = -14.9 kJ/mol

C=CC(SC=CC(C)(C)C)C(C)(C)C + hydrogen fluoride, F → fluoromethane, CF + C=CC(SC=CC(C)(C)C)C(C)C; broken C-C in C=CC(SC=CC(C)(C)C)C(C)(C)C 360.7, F-H in hydrogen fluoride, F 570.3; formed C-F in fluoromethane, CF 461.5, C-H in C=CC(SC=CC(C)(C)C)C(C)C 403.6; ΔH 931.0 - 865.1 = 65.9 kJ/mol

Oc1nc(Cc2ccccc2)c[nH]1 + chlorine, ClCl → Oc1nc(CCl)c[nH]1 + chlorobenzene, Clc1ccccc1; broken C-C in Oc1nc(Cc2ccccc2)c[nH]1 381.1, Cl-Cl in chlorine, ClCl 242.0; formed C-Cl in Oc1nc(CCl)c[nH]1 298.4, C-Cl in chlorobenzene, Clc1ccccc1 405.4; ΔH 623.1 - 703.8 = -80.7 kJ/mol

OCCCC=CC1CC1 + hydrogen bromide, Br → bromocyclopropane, BrC1CC1 + C=CCCCO; broken C-C in OCCCC=CC1CC1 463.3, Br-H in hydrogen bromide, Br 364.7; formed C-Br in bromocyclopropane, BrC1CC1 324.3, C-H in C=CCCCO 465.0; ΔH 828.0 - 789.3 = 38.7 kJ/mol